# Bond dissociation enthalpies, calculated (isolated molecules, 298.15 K, ±2 kJ/mol)

## C=CC=CC(=O)CC(F)F

bond	radicals formed	bond dissociation enthalpy (kJ/mol)
C-C	[CH]=C + [CH]=CC(=O)CC(F)F	487.4
C-C	[CH]=CC=C + O=[C]CC(F)F	414.4
C-C	C=CC=C[C]=O + [CH2]C(F)F	352.9
C-C	[CH2]C(=O)C=CC=C + F[CH]F	369.8
C-F	C=CC=CC(=O)C[CH]F + [F]	505.5
C-H	[CH]=CC=CC(=O)CC(F)F + [H]	468.7
C-H	C=[C]C=CC(=O)CC(F)F + [H]	407.0
C-H	C=C[C]=CC(=O)CC(F)F + [H]	423.7
C-H	C=CC=[C]C(=O)CC(F)F + [H]	469.1
C-H	C=CC=CC(=O)[CH]C(F)F + [H]	399.9
C-H	C=CC=CC(=O)C[C](F)F + [H]	428.1

## CC(C)CCc1cccc(O)c1

bond	radicals formed	bond dissociation enthalpy (kJ/mol)
C-C	[CH3] + C[CH]CCc1cccc(O)c1	369.3
C-C	C[CH]C + [CH2]Cc1cccc(O)c1	367.8
C-C	[CH2]C(C)C + [CH2]c1cccc(O)c1	323.4
C-C	[CH2]CC(C)C + Oc1c[c]ccc1	430.8
C-O	CC(C)CCc1c[c]ccc1 + [OH]	465.8
C-H	[CH2]C(C)CCc1cccc(O)c1 + [H]	424.8
C-H	C[C](C)CCc1cccc(O)c1 + [H]	402.8
C-H	CC(C)[CH]Cc1cccc(O)c1 + [H]	417.0
C-H	CC(C)C[CH]c1cccc(O)c1 + [H]	366.0
C-H	CC(C)CCc1[c]ccc(O)c1 + [H]	474.8
C-H	CC(C)CCc1c[c]cc(O)c1 + [H]	470.6
C-H	CC(C)CCc1cc[c]c(O)c1 + [H]	474.8
O-H	CC(C)CCc1cccc([O])c1 + [H]	364.7
C-H	CC(C)CCc1[c]c(O)ccc1 + [H]	473.1

## N#Cc1ccc(-c2ccncc2)[nH]1

bond	radicals formed	bond dissociation enthalpy (kJ/mol)
C-C	[C]#N + [c]1ccc(-c2ccncc2)[nH]1	588.5
C-C	N#Cc1cc[c][nH]1 + [c]1ccncc1	526.6
C-H	N#Cc1[c]cc(-c2ccncc2)[nH]1 + [H]	505.2
C-H	N#Cc1c[c]c(-c2ccncc2)[nH]1 + [H]	501.5
C-H	N#Cc1ccc(-c2[c]cncc2)[nH]1 + [H]	469.1
C-H	N#Cc1ccc(-c2c[c]ncc2)[nH]1 + [H]	450.2
N-H	N#CC1=CC=C(c2ccncc2)[N]1 + [H]	381.1